Distorted molecules, calculated forces (eV/Å, ±0.009) and positions (Å). Atoms in the order of the SMILES, hydrogens last

# O=C(O)[C@@H]1CCOC1=O

Energy above the relaxed shape: 5.007 eV

O1: force (0.347, 6.073, 9.885); at (0.750, 2.566, 0.622)
C2: force (-1.003, -6.050, -9.506); at (0.561, 1.784, -0.134)
O3: force (0.424, -0.524, -1.939); at (1.141, 2.101, -1.309)
C4: force (0.388, -0.641, 2.514); at (-0.319, 0.501, -0.218)
C5: force (8.246, -5.742, -10.391); at (-0.391, -0.122, 1.338)
C6: force (8.934, 1.246, 5.350); at (-0.634, -1.666, 0.695)
O7: force (-3.296, -14.393, 9.579); at (0.194, -1.770, -0.532)
C8: force (1.638, 16.950, -7.766); at (0.251, -0.783, -1.052)
O9: force (0.260, 0.524, -1.115); at (0.790, -0.608, -2.122)
H10: force (-0.127, -0.564, 0.009); at (1.062, 1.432, -1.997)
H11: force (0.779, -0.302, 0.562); at (-1.312, 0.797, -0.644)
H12: force (-1.065, 0.381, 0.503); at (0.644, -0.109, 1.714)
H13: force (-8.308, 3.491, 5.441); at (-1.158, 0.171, 1.718)
H14: force (-5.663, -1.634, -1.297); at (-1.551, -1.956, 0.648)
H15: force (-1.549, 1.185, -1.829); at (-0.049, -2.374, 1.460)

# N#Cc1ccc(/C=C/OCN)cc1

Energy above the relaxed shape: 8.873 eV

N1: force (2.243, -0.784, -6.691); at (2.003, -0.715, -5.724)
C2: force (-2.608, 1.926, 6.175); at (1.693, -0.703, -4.661)
C3: force (13.953, -15.049, -2.489); at (1.144, -0.265, -3.387)
C4: force (3.350, -1.129, -10.861); at (1.616, -1.157, -2.284)
C5: force (-2.559, -2.759, 15.402); at (1.140, -0.935, -1.188)
C6: force (0.361, 3.674, -12.444); at (0.210, -0.060, -0.567)
C7: force (8.544, -3.993, 3.042); at (-0.415, 0.193, 0.586)
C8: force (5.286, -3.866, -3.133); at (0.218, -0.178, 1.714)
O9: force (-2.135, 1.182, 4.426); at (-0.102, -0.254, 2.923)
C10: force (-1.539, 1.854, -6.928); at (-1.314, 0.483, 3.251)
N11: force (-2.080, -2.958, 1.764); at (-1.640, 0.567, 4.537)
C12: force (-3.426, 0.573, 4.862); at (-0.187, 0.769, -1.891)
C13: force (-14.692, 14.393, 2.787); at (0.331, 0.548, -3.228)
H14: force (-0.936, 1.834, 0.466); at (2.238, -2.087, -2.543)
H15: force (0.053, 1.163, -1.730); at (1.395, -1.740, -0.343)
H16: force (-10.229, 4.673, 0.643); at (-1.227, 0.530, 0.766)
H17: force (-2.059, 1.847, -0.560); at (1.239, -0.821, 1.660)
H18: force (2.307, 1.250, 2.145); at (-2.217, -0.057, 2.543)
H19: force (-0.400, -3.098, 2.316); at (-1.169, 1.631, 2.609)
H20: force (0.264, 1.701, -0.367); at (-1.828, -0.382, 4.948)
H21: force (1.243, 1.119, 1.042); at (-1.147, 1.149, 5.132)
H22: force (3.419, -1.802, -1.407); at (-1.250, 1.479, -1.620)
H23: force (1.640, -1.752, 1.538); at (-0.227, 1.232, -4.030)